Computed bonds broken and formed (gas phase, 298.15 K, bond dissociation enthalpies in kJ/mol, machine-learned potential, ±3 kJ/mol):

O=C(O)CC(=O)Nc1cccc(Cl)c1 + hydrogen peroxide (OO) → O=C(O)CC(=O)Nc1cc(O)cc(Cl)c1 + water (O): ΔH -283 kJ/mol
  broken: C-H in O=C(O)CC(=O)Nc1cccc(Cl)c1 472, O-O in hydrogen peroxide (OO) 210
  formed: C-O in O=C(O)CC(=O)Nc1cc(O)cc(Cl)c1 469, H-O in water (O) 496